Distorted molecules: calculated positions (Å), relaxed positions (Å), forces (kcal/mol/Å, ±0.2) and work on the way back, half of force times distance (kcal/mol); atoms in the order of the SMILES, hydrogens last

# CO[C@H]1C(=O)OC[C@@H]1S(C)(=O)=O

22
positions, relaxed positions, forces, work
C 1.946 -1.642 1.222 1.951 -1.657 1.111 1.2 -46.7 -116.9 6.8
O 0.566 -1.399 0.306 0.817 -1.352 0.303 110.0 54.0 50.8 15.0
C 0.847 -0.028 -0.054 0.827 -0.045 -0.180 -116.3 -51.4 -146.4 10.8
C 1.690 0.210 -1.305 1.758 0.185 -1.376 -40.8 -2.0 -3.0 -1.3
O 2.682 -0.245 -1.646 2.823 -0.311 -1.578 132.4 -81.9 -1.9 12.0
O 1.231 1.099 -2.178 1.180 1.073 -2.219 -4.3 14.0 -30.8 0.6
C -0.037 1.424 -1.894 -0.126 1.447 -1.748 22.5 97.3 190.7 14.0
C -0.516 0.475 -0.839 -0.514 0.345 -0.762 26.6 -29.8 37.5 3.4
S -1.832 0.938 0.226 -1.697 0.957 0.421 496.7 -160.2 399.7 71.0
C -2.141 -0.469 1.194 -2.220 -0.495 1.270 -19.3 -22.5 52.3 3.0
O -1.056 1.763 1.562 -0.994 1.800 1.345 -51.3 -67.5 -122.0 10.4
O -2.699 1.680 -0.269 -2.799 1.480 -0.332 -391.5 273.4 -233.8 -0.4
H 1.910 -0.850 1.942 2.007 -0.966 1.957 9.7 3.2 6.5 0.3
H 1.772 -2.677 1.554 1.802 -2.668 1.477 6.4 17.7 5.6 0.0
H 2.978 -1.701 0.282 2.869 -1.602 0.530 -76.6 15.0 75.5 14.3
H 1.215 0.765 0.422 1.111 0.673 0.602 21.0 56.5 101.3 5.4
H -0.032 2.481 -1.293 -0.062 2.418 -1.258 -1.7 -42.1 -34.5 0.7
H -0.685 1.537 -2.587 -0.790 1.509 -2.601 -85.0 9.9 -125.4 5.2
H -0.842 -0.425 -1.271 -0.962 -0.506 -1.276 -11.7 -34.4 -20.9 2.1
H -2.751 -0.159 2.078 -2.880 -0.151 2.064 6.4 12.6 -21.9 -0.2
H -2.809 -1.036 0.611 -2.757 -1.135 0.577 -12.0 -41.1 -13.4 2.0
H -1.298 -1.023 1.766 -1.346 -0.996 1.675 -22.5 26.1 -49.0 3.1

Sum of the work: 178.4 kcal/mol. Energy above the relaxed shape: 201.7 kcal/mol

# CN(C)CCCOO

21
positions, relaxed positions, forces, work
C 1.095 -1.150 -1.603 1.095 -1.150 -1.603 7.6 9.5 27.5 0.0
N 0.119 -0.558 -0.093 0.344 -0.695 -0.441 174.4 -63.2 -158.5 51.5
C -0.570 -1.740 0.001 -0.570 -1.740 0.001 -78.7 -23.0 48.9 0.0
C -0.358 0.548 -0.770 -0.358 0.548 -0.770 -64.2 50.7 27.4 0.0
C -1.064 1.214 0.404 -1.064 1.214 0.404 -22.7 40.5 -9.1 0.0
C -0.175 1.744 1.520 -0.175 1.744 1.520 0.9 -0.2 -1.6 0.0
O 0.478 0.739 2.274 0.478 0.739 2.274 3.6 -1.1 -0.7 0.0
O 1.728 0.428 1.610 1.728 0.428 1.610 9.3 6.1 7.9 0.0
H 0.436 -1.373 -2.454 0.436 -1.373 -2.454 -9.3 6.2 15.8 0.0
H 1.804 -0.381 -1.905 1.804 -0.381 -1.905 -3.1 4.5 6.7 0.0
H 1.647 -2.053 -1.349 1.647 -2.053 -1.349 -3.5 0.7 8.7 0.0
H -0.005 -2.651 0.183 -0.005 -2.651 0.183 9.2 9.3 -1.2 0.0
H -1.050 -1.451 0.931 -1.050 -1.451 0.931 -29.2 -33.9 14.4 0.0
H -1.341 -1.951 -0.755 -1.341 -1.951 -0.755 4.7 4.7 -2.7 0.0
H 0.386 1.237 -1.174 0.386 1.237 -1.174 7.0 -9.3 5.0 0.0
H -1.094 0.357 -1.566 -1.094 0.357 -1.566 3.4 -6.0 0.9 0.0
H -1.810 0.544 0.834 -1.810 0.544 0.834 0.5 -1.3 -1.5 0.0
H -1.617 2.065 -0.001 -1.617 2.065 -0.001 -4.4 4.3 5.7 0.0
H 0.575 2.440 1.139 0.575 2.440 1.139 -0.1 0.1 -0.1 0.0
H -0.796 2.268 2.248 -0.796 2.268 2.248 -0.3 -0.5 -0.2 0.0
H 1.387 -0.141 0.876 1.387 -0.141 0.876 -5.3 1.9 6.6 0.0

Sum of the work: 51.5 kcal/mol. Energy above the relaxed shape: 67.5 kcal/mol

# C=CCC[C@H](CN)B(O)O

24
positions, relaxed positions, forces, work
C 0.667 -2.918 1.227 0.677 -2.915 1.228 -2.9 6.9 9.4 0.0
C -0.412 -2.186 0.983 -0.426 -2.208 0.973 -27.0 2.3 -0.1 0.2
C -0.880 -1.738 -0.383 -0.857 -1.751 -0.387 17.2 1.8 3.9 0.2
C -1.275 -0.249 -0.417 -1.266 -0.276 -0.421 -20.3 -20.9 -7.5 0.2
C -0.221 0.700 0.068 -0.201 0.711 0.087 10.3 21.7 23.8 0.4
C -0.732 2.174 -0.004 -0.746 2.134 0.008 -37.0 -46.5 -9.5 1.1
N 0.255 3.071 0.488 0.234 3.097 0.508 -38.2 57.8 45.4 1.6
B 1.144 0.580 -0.721 1.168 0.555 -0.689 17.1 -42.8 43.0 1.4
O 1.444 1.415 -1.710 1.443 1.397 -1.730 2.4 18.0 -25.7 0.1
O 2.120 -0.377 -0.376 2.100 -0.398 -0.392 -14.9 29.4 -24.1 0.0
H 0.945 -3.224 2.221 0.925 -3.232 2.230 -1.1 -1.8 3.0 0.0
H 1.309 -3.192 0.429 1.345 -3.218 0.430 13.6 -6.9 -14.2 0.3
H -1.099 -1.942 1.806 -1.077 -1.937 1.799 8.5 0.2 -4.7 0.1
H -0.076 -1.941 -1.099 -0.057 -1.947 -1.104 -0.7 2.1 0.4 0.0
H -1.717 -2.352 -0.711 -1.715 -2.350 -0.702 -4.7 0.3 2.8 0.0
H -2.185 -0.154 0.206 -2.171 -0.150 0.182 5.9 3.9 -7.6 0.1
H -1.542 -0.009 -1.454 -1.541 -0.015 -1.445 -3.7 0.8 4.0 0.0
H -0.053 0.468 1.156 -0.010 0.495 1.144 2.8 6.4 -19.9 0.3
H -1.679 2.193 0.616 -1.639 2.209 0.633 24.4 8.3 -12.6 0.4
H -1.039 2.329 -1.064 -1.058 2.337 -1.024 2.3 4.5 11.4 0.2
H 0.941 3.258 -0.179 0.955 3.232 -0.191 30.2 0.8 -31.1 0.4
H -0.190 4.021 0.648 -0.201 3.998 0.650 17.1 -37.3 -1.9 0.3
H 2.281 1.178 -2.111 2.289 1.189 -2.133 4.1 1.3 -1.9 0.0
H 1.830 -0.920 0.342 1.828 -0.956 0.343 -5.6 -10.2 13.5 0.2

Sum of the work: 7.8 kcal/mol. Energy above the relaxed shape: 7.9 kcal/mol

# S/N=C\C=C\c1cccs1

17
positions, relaxed positions, forces, work
S 0.157 3.253 -2.799 0.186 3.196 -2.791 25.3 16.8 -23.3 -0.2
N 1.689 2.540 -2.537 1.682 2.475 -2.436 -9.5 -74.3 82.0 6.6
C 1.689 1.525 -1.569 1.696 1.499 -1.597 82.8 19.8 -64.0 0.9
C 0.625 0.893 -0.899 0.581 0.908 -0.887 -34.6 -26.0 34.6 0.8
C 0.764 -0.207 0.003 0.768 -0.117 -0.033 57.8 76.6 -61.6 4.7
C -0.241 -0.782 0.774 -0.255 -0.790 0.731 -8.1 -25.3 -20.7 0.6
C -0.065 -1.878 1.574 -0.065 -1.844 1.595 -24.8 7.3 14.5 0.3
C -1.201 -2.342 2.218 -1.266 -2.294 2.198 -84.4 72.3 -13.1 4.6
C -2.375 -1.476 1.896 -2.352 -1.574 1.785 135.8 -39.6 -44.7 6.0
S -1.879 -0.436 0.490 -1.923 -0.353 0.666 -35.9 -9.3 57.3 5.4
H 0.751 4.109 -3.712 0.701 4.083 -3.645 -20.7 -12.4 16.0 1.2
H 2.775 1.007 -1.406 2.678 1.075 -1.406 -59.0 35.8 -11.4 4.1
H -0.372 1.338 -1.102 -0.412 1.309 -1.056 11.2 -11.7 8.2 0.1
H 1.841 -0.505 0.111 1.775 -0.495 0.112 -29.1 -2.5 4.8 1.0
H 0.863 -2.268 1.772 0.909 -2.271 1.782 48.5 -18.2 6.1 1.2
H -1.263 -3.094 2.973 -1.325 -3.109 2.903 1.8 -7.9 4.8 -0.2
H -3.318 -1.671 2.228 -3.380 -1.696 2.079 -57.0 -1.7 10.5 1.0

Sum of the work: 38.1 kcal/mol. Energy above the relaxed shape: 40.5 kcal/mol